A distorted molecule: calculated forces (hartree/bohr, ±0.00018) and positions (bohr); atoms in the order of the SMILES, hydrogens last

**C[C@@H](CCO)OC(=O)C[C@@H]1CO1**

Energy above the relaxed shape: 0.0740 hartree

26
forces, positions
C 0.0004 -0.0009 0.0030 -2.440 4.059 -1.144
C -0.0116 0.0051 -0.0060 -2.143 1.387 -2.126
C 0.0026 -0.0019 0.0027 -0.323 1.132 -4.333
C 0.0002 0.0005 -0.0014 2.438 1.760 -3.781
O -0.0004 -0.0005 0.0010 3.763 -0.192 -2.530
O 0.0908 0.0191 -0.0555 -1.144 -0.199 -0.131
C -0.2775 0.0514 0.0064 -2.316 -1.117 1.618
O 0.1317 -0.0300 0.0060 -4.996 -0.594 1.637
C 0.0512 -0.0329 0.0350 -1.419 -2.584 3.611
C 0.0132 -0.0116 0.0138 1.239 -3.271 2.915
C 0.0018 -0.0018 -0.0003 3.261 -3.345 4.792
O -0.0013 0.0016 -0.0009 3.034 -1.257 3.088
H 0.0006 -0.0015 -0.0003 -3.121 5.282 -2.655
H -0.0001 -0.0013 -0.0001 -3.802 4.105 0.392
H 0.0003 0.0005 -0.0001 -0.644 4.796 -0.465
H 0.0010 -0.0012 0.0037 -3.989 0.637 -2.645
H -0.0009 -0.0001 0.0010 -1.003 2.385 -5.827
H -0.0001 0.0000 -0.0003 -0.401 -0.795 -5.062
H -0.0002 -0.0001 0.0004 3.411 2.026 -5.576
H 0.0001 0.0002 0.0000 2.589 3.539 -2.742
H 0.0012 0.0002 -0.0007 3.251 -0.243 -0.785
H -0.0027 0.0042 -0.0050 -2.557 -4.267 3.951
H -0.0002 0.0008 -0.0013 -1.426 -1.477 5.350
H -0.0002 -0.0001 -0.0003 1.463 -4.412 1.229
H 0.0005 0.0006 0.0000 4.887 -4.542 4.476
H -0.0003 -0.0002 -0.0007 2.834 -2.898 6.744